## Tautomeric equilibria (computed, isolated molecules, 298.15 K, ±3 kJ/mol)

tautomer A: tautomer B; ΔH (A to B) (kJ/mol); ΔG (A to B) (kJ/mol)
- CC(O)=Nc1ccc2nc(C(C)(C)C)[nH]c2c1: CC(=O)Nc1ccc2nc(C(C)(C)C)[nH]c2c1; -45.3; -47.5
- C=C(O)Nc1ccc2nc(C(C)(C)C)[nH]c2c1: CC(=O)Nc1ccc2nc(C(C)(C)C)[nH]c2c1; -105.0; -107.9
- C=C(O)Nc1ccc2[nH]c(C(C)(C)C)nc2c1: CC(=O)Nc1ccc2nc(C(C)(C)C)[nH]c2c1; -105.7; -108.9
- CC(O)=Nc1ccc2[nH]c(C(C)(C)C)nc2c1: CC(=O)Nc1ccc2nc(C(C)(C)C)[nH]c2c1; -45.5; -48.2
- CC(=O)C1N=c2ccc(N=C(C)O)cc2=N1: CC(=O)Nc1ccc2nc(C(C)=O)[nH]c2c1; -188.9; -190.8
- CC(=O)N=C1C=Cc2nc(=C(C)O)[nH]c2=C1: CC(=O)Nc1ccc2nc(C(C)=O)[nH]c2c1; -171.1; -171.9
- C=C(O)N=C1C=CC2=NC(C(C)=O)NC2=C1: CC(=O)Nc1ccc2nc(C(C)=O)[nH]c2c1; -244.7; -248.3
- C=C(O)c1nc2ccc(N=C(C)O)cc2[nH]1: CC(=O)Nc1ccc2nc(C(C)=O)[nH]c2c1; -92.3; -98.1
- CC(=O)Nc1ccc2[nH]c(C(F)(F)F)nc2c1: CC(=O)Nc1ccc2nc(C(F)(F)F)[nH]c2c1; -6.3; -6.4
- C=C(O)Nc1ccc2nc(C(F)(F)F)[nH]c2c1: CC(=O)Nc1ccc2nc(C(F)(F)F)[nH]c2c1; -104.7; -107.0
- CC(O)=Nc1ccc2nc(C(F)(F)F)[nH]c2c1: CC(=O)Nc1ccc2nc(C(F)(F)F)[nH]c2c1; -44.8; -47.0
- CC(O)=Nc1ccc2[nH]c(C(F)(F)F)nc2c1: CC(=O)Nc1ccc2nc(C(F)(F)F)[nH]c2c1; -46.0; -48.3
- C=C1Nc2ccc(N=C(C)O)cc2N1: CC(=O)Nc1ccc2nc(C)[nH]c2c1; -133.0; -135.7
- C=C(O)Nc1ccc2nc(C)[nH]c2c1: CC(=O)Nc1ccc2nc(C)[nH]c2c1; -105.2; -107.7
- C=C(O)Nc1ccc2c(c1)NC(=C)N2: CC(=O)Nc1ccc2nc(C)[nH]c2c1; -192.6; -195.2
- CC(=O)Nc1ccc2[nH]c(C)nc2c1: CC(=O)Nc1ccc2nc(C)[nH]c2c1; -5.5; -5.6
- C=C(O)Nc1ccc2nc(C=O)[nH]c2c1: CC(=O)Nc1ccc2nc(C=O)[nH]c2c1; -103.4; -105.9
- CC(=O)N=C1C=Cc2nc(C=O)[nH]c2C1: CC(=O)Nc1ccc2nc(C=O)[nH]c2c1; -110.2; -109.2
- C=C(O)N=C1C=c2nc(C=O)[nH]c2=CC1: CC(=O)Nc1ccc2nc(C=O)[nH]c2c1; -236.0; -238.9
- CC(=O)Nc1ccc2[nH]c(Cl)nc2c1: CC(=O)Nc1ccc2nc(Cl)[nH]c2c1; -5.7; -5.9
- C=C(O)Nc1ccc2[nH]c(Cl)nc2c1: CC(=O)Nc1ccc2nc(Cl)[nH]c2c1; -106.4; -109.4
- CC(O)=Nc1ccc2nc(Cl)[nH]c2c1: CC(=O)Nc1ccc2nc(Cl)[nH]c2c1; -44.9; -47.7
- C=C(O)Nc1ccc2nc(Cl)[nH]c2c1: CC(=O)Nc1ccc2nc(Cl)[nH]c2c1; -104.9; -107.3